**Computed geometry (gas phase, Å, at the energy minimum)**

24
C8H14OSi
H 2.5059 -0.5914 -1.1249
C -2.5962 -0.7718 -1.2901
H -4.8647 -0.7349 -1.2569
O -1.4255 1.3725 0.1015
H -0.6715 -1.6892 -1.1848
C 1.7424 1.7519 1.0174
C 2.1098 -1.0360 -0.2110
H 2.6007 1.6302 1.6796
C -3.8031 -0.7341 -1.2536
H -0.4529 -0.0224 2.7014
C -0.5413 0.4304 -0.4609
H 2.0893 2.2243 0.0977
H -1.0609 1.0956 -2.4925
H 1.1043 -0.8151 2.9520
H 2.9581 -1.2623 0.4369
H -0.1658 -1.6322 2.0399
H -2.3303 1.0733 -0.0516
H 0.5075 0.1516 -2.4210
C -0.4393 0.3916 -1.9591
Si 0.9251 0.1157 0.6641
H 1.0354 2.4296 1.4962
C -1.1631 -0.7282 -1.2429
C 0.2959 -0.6633 2.2353
H 1.6402 -1.9856 -0.4727

Structure: C#C[C@H]1C[C@]1(O)[Si](C)(C)C

24
C8H14OSi
O -2.1514 -0.3909 -1.0615
H -0.0982 -2.3200 -2.0311
C -0.2668 1.7653 2.7998
H 1.1307 -2.5105 1.2773
C -1.5911 1.2994 0.5584
C -1.0742 0.3330 -0.4840
H -0.1307 2.3379 -0.7601
H 0.2602 1.9558 3.7013
Si 0.4992 -0.6773 -0.2624
H -2.6675 1.2792 0.6558
H 2.1139 1.1082 -0.8485
C 1.9672 0.4425 0.0035
H 0.1214 -1.3082 2.0905
H 1.8504 1.0527 0.8983
C -1.0747 1.8130 -0.7656
H 1.6440 -2.2221 -1.8178
H -1.8196 2.1747 -1.4586
H -0.6124 -2.4822 0.9956
C -0.8683 1.5502 1.7760
H -1.9073 -0.5979 -1.9672
H 2.8742 -0.1543 0.1150
C 0.2657 -1.8563 1.1592
C 0.7284 -1.6297 -1.8568
H 0.8071 -0.9625 -2.7173

Structure: C#C[C@H]1C[C@@]1(O)[Si](C)(C)C

31
C14H12O5
O 2.0442 0.6139 0.9894
C -0.5441 1.3282 -0.4260
H 3.1545 -0.2845 -1.0182
H -1.2581 1.4851 -2.4452
H -4.1055 0.0528 0.3966
C 3.3853 -1.3344 0.9075
C 1.1960 -2.0393 -0.2772
H 2.9510 -3.2290 -0.1100
C -3.1120 0.4095 0.1708
H 4.5149 -1.5113 -0.9862
H -1.0376 -1.8056 -0.5958
C 0.0081 -1.9288 -0.4490
C -2.1675 0.5174 1.1756
C 2.6112 -2.2037 -0.0839
O 2.6840 -0.3360 2.9359
C -3.7551 0.6730 -2.2503
C -0.8854 0.9781 0.8785
H 0.4576 1.6365 -0.6796
C -2.7838 0.7658 -1.1401
O -0.0328 1.0392 1.9419
H -5.5085 0.2018 -2.6521
C 3.5806 -1.1679 -0.5710
H 1.6821 1.6912 2.7066
C 1.2521 1.5340 1.7247
O -4.9642 0.2182 -1.8556
O -3.5233 0.9649 -3.3970
H 4.1416 -1.8567 1.4712
H 1.2334 2.4458 1.1327
H -2.3968 0.2467 2.1957
C 2.6798 -0.3299 1.7351
C -1.5016 1.2251 -1.4252

Structure: C#C[C@H]1C[C@H]1C(=O)OCOc1ccc(C(=O)O)cc1